Bonds broken and formed, computed (isolated molecules, 298.15 K, bond dissociation enthalpies in kcal/mol, from a machine-learned potential, ±0.5 kcal/mol)

CCCC(O)CC(C)=O + ammonia (N) → CC(=O)CC(O)CN + ethane (CC)
Broken: C-C in CCCC(O)CC(C)=O 89.8, N-H in ammonia (N) 107.2
Formed: C-N in CC(=O)CC(O)CN 87.5, C-H in ethane (CC) 101.0
ΔH = 197.0 - 188.5 = 8.5 kcal/mol

CCCC(O)CC(C)C + chloromethane (CCl) → methanol (CO) + CCCC(Cl)CC(C)C
Broken: O-C in CCCC(O)CC(C)C 95.2, C-Cl in chloromethane (CCl) 83.6
Formed: O-C in methanol (CO) 91.8, C-Cl in CCCC(Cl)CC(C)C 86.1
ΔH = 178.8 - 177.9 = 0.9 kcal/mol

CCCC(O)CCN + hydrogen peroxide (OO) → NCCC(O)CO + ethanol (CCO)
Broken: C-C in CCCC(O)CCN 89.6, O-O in hydrogen peroxide (OO) 50.1
Formed: C-O in NCCC(O)CO 97.2, C-O in ethanol (CCO) 93.9
ΔH = 139.7 - 191.1 = -51.4 kcal/mol

CCCC(O)CS + bromine (BrBr) → OC(CS)CCCBr + hydrogen bromide (Br)
Broken: C-H in CCCC(O)CS 101.0, Br-Br in bromine (BrBr) 46.0
Formed: C-Br in OC(CS)CCCBr 71.2, H-Br in hydrogen bromide (Br) 87.2
ΔH = 147.0 - 158.4 = -11.4 kcal/mol

CN(C)CC(O)CBr + hydrogen ([H][H]) → CN(C)CCCBr + water (O)
Broken: C-O in CN(C)CC(O)CBr 93.9, H-H in hydrogen ([H][H]) 104.1
Formed: C-H in CN(C)CCCBr 96.0, O-H in water (O) 118.6
ΔH = 198.0 - 214.6 = -16.6 kcal/mol

CN(C)CC(O)CC#N + water (O) → CN(C)CO + N#CCCO
Broken: C-C in CN(C)CC(O)CC#N 82.3, O-H in water (O) 118.6
Formed: C-O in CN(C)CO 90.2, C-H in N#CCCO 96.5
ΔH = 200.9 - 186.7 = 14.2 kcal/mol

CN(C)CC(O)CCN + chloromethane (CCl) → CC(O)CCN + CN(C)CCl
Broken: C-C in CN(C)CC(O)CCN 76.4, C-Cl in chloromethane (CCl) 83.6
Formed: C-C in CC(O)CCN 85.4, C-Cl in CN(C)CCl 81.9
ΔH = 160.0 - 167.3 = -7.3 kcal/mol

COC(=O)CC(O)CF + chloromethane (CCl) → CCC(O)CF + COC(=O)Cl
Broken: C-C in COC(=O)CC(O)CF 95.7, C-Cl in chloromethane (CCl) 83.6
Formed: C-C in CCC(O)CF 90.6, C-Cl in COC(=O)Cl 86.0
ΔH = 179.3 - 176.6 = 2.7 kcal/mol

COCC(O)CBr + hydrogen chloride (Cl) → OC(CBr)COCCl + hydrogen ([H][H])
Broken: C-H in COCC(O)CBr 97.1, Cl-H in hydrogen chloride (Cl) 103.0
Formed: C-Cl in OC(CBr)COCCl 83.4, H-H in hydrogen ([H][H]) 104.1
ΔH = 200.1 - 187.5 = 12.6 kcal/mol